Geometry, calculated (isolated molecules, Å, at the energy minimum):

43
C15H19N5O2S2
C 1.2729 -4.0678 -0.8997
O 1.2606 0.4612 -1.7857
C -1.5352 1.0602 2.5734
H 0.4323 -4.5003 -0.3757
H 0.8087 0.8988 1.4502
O -3.3071 2.2154 -0.4857
H -0.0328 -1.4488 0.6532
H 1.9666 -0.4275 -0.0690
C -1.1348 2.6210 -0.7736
H 1.6557 -0.2949 -2.2489
C -0.0237 3.3720 -1.4362
H 4.1100 -2.3832 -2.7733
H 2.6121 -5.7031 -0.5175
S -2.5524 1.3961 3.9557
H -0.9766 -2.7147 -1.2515
N -1.3827 1.9641 1.5722
S -1.6269 -0.0066 -0.3868
H -1.3216 4.0114 1.1568
H -0.3116 -1.5422 -2.3893
H -2.4873 -0.5752 5.4479
H 0.6663 2.6794 -1.9145
N 2.1539 -2.2379 -2.1637
C 3.3185 -2.8878 -2.2349
C 1.1388 -2.8206 -1.5072
H 1.2838 2.0658 0.2149
C 2.4865 -4.7343 -0.9800
H 4.4974 -4.6147 -1.7570
C -1.8434 3.3221 1.8126
H -2.9162 3.4241 1.6446
C 1.0493 0.0268 -0.4582
C -0.1002 -0.9804 -0.3307
N -2.3126 2.9465 -1.1575
N -1.3335 -0.8364 3.7284
N -0.9807 -0.1272 2.6123
H -4.0974 2.4518 -0.9763
C -0.1413 -2.0383 -1.4344
H -1.6056 3.6003 2.8384
C 3.5348 -4.1345 -1.6652
C -0.8434 1.5381 0.2666
C -2.1278 -0.1810 4.5120
H -0.4490 4.0433 -2.1765
H 0.5372 3.9600 -0.7067
C 0.6585 1.1990 0.4164

Structure: C/C(=N/O)[C@]1(N(C)c2nncs2)C[C@H](O)[C@H](Cc2ccccn2)S1

43
C15H19N5O2S2
C 1.7540 0.2070 -4.5474
S -2.8277 2.3448 3.9231
C -0.1893 0.4183 1.4887
H 1.8089 0.3307 -6.6911
N -0.9993 1.4946 2.0956
C -1.6738 2.4287 1.2028
H -1.8011 3.3838 1.7109
N 0.5485 -1.6297 -3.6141
C 0.7162 -0.2173 2.5240
C -0.2268 -1.0725 -0.4985
N 0.8047 -1.4877 2.4821
C 1.6222 -0.1021 -2.0489
C 0.6897 -1.3683 -5.9933
N -1.5390 0.1282 3.9682
H 2.2342 -0.8739 -1.5761
H -2.6542 2.0623 0.8866
O -1.0986 -1.7581 -1.3618
S 0.9914 1.1641 0.2653
H -1.9085 -0.0608 0.2907
C -1.0295 -0.5744 0.6860
C -3.0030 1.2245 5.2232
H -3.6650 1.4098 6.0531
H 1.3507 1.7033 3.2207
H 2.5808 0.4224 3.3219
C 0.2601 -2.0330 -4.8534
N -2.2897 0.1510 5.1147
C -1.6853 1.2072 3.2498
H -1.0479 2.5932 0.3325
C 1.4537 -0.2213 -5.8327
H 0.4276 -1.7406 -6.9722
H 1.2444 0.4436 4.4657
C 0.4133 0.1649 -1.1437
H 1.6666 -2.9031 3.3189
C 1.5228 0.6512 3.4339
H -1.3562 -1.3927 1.3226
C 1.2869 -0.5228 -3.4554
H -0.5856 -1.9796 -2.1576
H -0.3584 0.7145 -1.6892
H -0.3439 -2.9273 -4.9310
H 2.3481 1.0947 -4.3842
H 0.5793 -1.7235 -0.1429
H 2.2365 0.7976 -2.1057
O 1.7423 -1.9519 3.4185

Structure: C/C(=N\O)[C@]1(N(C)c2nncs2)C[C@@H](O)[C@H](Cc2ccccn2)S1

45
C11H24N6O4
C 1.1479 2.7706 0.1657
C 0.1789 0.7533 -1.0161
H 1.2891 2.5185 2.3042
N -0.9737 -2.2639 -0.2953
H 3.6648 -1.5216 -2.3912
C 0.6926 0.6537 1.4264
H -0.6014 -3.3993 -1.9386
C 0.8384 -2.1686 1.2300
O 2.9649 -2.1773 -2.3784
H -1.3979 4.6632 -0.5656
H 1.7233 0.3581 1.2217
C -0.2193 0.0541 0.3298
H -1.6457 2.3687 -1.5568
H 1.1455 -3.1640 0.9039
N 2.4028 -2.0253 -1.0633
C -1.6867 0.1847 0.7592
H 2.1709 0.3851 -0.7519
H 1.1142 3.8597 0.1834
H -1.5956 -1.7430 -0.9018
H -1.5864 -0.4982 2.7889
H -0.3493 2.5389 1.6730
C -2.0278 0.3181 2.2214
H 0.6195 -1.6327 -2.0897
O -2.5421 0.0037 -1.3540
C 1.1629 -1.2916 -1.2007
H -0.9083 -2.5700 1.8572
C 0.2061 -1.4467 0.0358
C 0.2919 2.2728 -0.9885
H 0.4482 0.2150 2.3906
O -1.0046 4.1886 -1.3003
H 0.7325 2.5819 -1.9420
N -0.5596 -3.4842 -0.9291
H -1.2159 -4.2024 -0.6581
H -1.6502 1.2528 2.6309
N -1.0604 2.8191 -0.8604
O -0.0940 -2.2813 2.2883
H -3.1079 0.3011 2.3301
H -3.4484 -0.0035 -1.6712
H 1.7141 -1.6554 1.6122
C 0.6611 2.1783 1.4799
H -0.5369 0.4857 -1.7881
H 2.1907 2.4926 -0.0107
H 2.1667 -2.9814 -0.8241
N -2.7519 0.1694 0.0451
N 1.4370 0.1226 -1.4019

Structure: C/C(=N/O)[C@]12CCC[C@H](NO)[C@H]1N[C@@H](NO)[C@]2(CO)NN

45
C11H24N6O4
H 0.4564 -2.1703 -2.4302
C 0.4723 -0.0183 -2.4834
C -0.4212 0.3014 -1.2857
O 0.3796 2.9279 -0.5771
H 2.9773 0.0109 1.1538
N 1.4759 1.0393 -2.6120
H -3.6794 -1.6952 -0.1694
C 1.1826 -1.3577 -2.3433
O -0.6033 1.9028 2.6412
H -1.7926 -1.2180 3.9096
H 2.4047 -2.4073 -0.9082
H 0.1273 -2.0508 0.0136
H 1.8377 0.2923 2.4674
H -0.7691 1.3261 -1.3824
H -0.1719 -0.0294 -3.3685
C 0.8938 -1.2877 0.1323
H -2.8296 -1.2034 2.6645
C 2.2914 0.7387 1.5823
H -0.1476 -0.5367 2.6820
H 0.1012 2.4369 2.2697
N -1.6123 -0.5424 -1.2823
H 2.9158 0.9295 -3.8442
N -2.9568 -1.4906 0.5118
H 1.3560 -1.4868 1.0958
C -1.0791 0.1028 1.0355
H -1.3389 -1.5187 -1.3281
H 2.8547 1.6163 1.8857
C -2.2056 -0.3432 0.0356
H -2.4530 1.4387 1.9792
H 2.6644 -0.6687 -0.9563
C -1.4455 1.4934 1.5747
H -1.5410 -2.5087 1.2038
H 0.9987 1.9324 -2.5628
H -2.9414 0.4650 -0.0279
N 1.3350 2.4034 0.3202
O -2.1280 -2.6686 0.4433
H -1.4322 2.2169 0.7589
H 0.6433 3.8508 -0.6083
C 0.2156 0.1027 0.1295
O 1.9663 0.9881 -3.9650
C 1.2357 1.1510 0.5861
N -0.9471 -0.8633 2.1482
N -2.0653 -0.6867 3.0902
H 1.8764 -1.4691 -3.1762
C 1.8988 -1.4457 -1.0035

Structure: C/C(=N/O)[C@]12CCC[C@H](NO)[C@H]1N[C@@H](NO)[C@@]2(CO)NN

33
C10H18N2O2S
C 0.9013 0.1877 -0.8009
O -1.1494 -1.5161 -2.1615
C -1.5424 -1.5290 0.8171
H 1.6933 -1.3940 -1.9296
C 0.6686 1.6281 1.2828
H -0.9065 2.8403 2.0715
H 1.6036 -1.7474 -0.2168
H 0.2377 2.8177 -1.3868
H -0.1424 -3.1419 0.5950
H -0.9023 2.2830 -2.6415
H 3.1132 0.1299 2.1354
H -1.6462 -3.3596 -0.2899
H -2.3559 -1.0614 0.2588
H -0.0588 3.5765 0.7305
N 0.5195 0.8591 -2.0536
H 0.1047 -3.0371 -1.8381
H 1.8855 0.5566 -0.5258
H -1.5816 -0.8047 -1.6697
C -0.8890 -2.6241 -0.0135
C 1.0518 -1.3091 -1.0497
H -2.0143 -2.0011 1.6808
H 0.0055 0.1959 -2.6198
N 1.7773 1.3947 1.8839
O 2.3056 0.1129 1.6177
C -0.5862 -0.4683 1.3522
C -0.0649 0.6222 0.3850
C -0.3349 1.9720 -1.7690
S -1.4834 1.4121 -0.4532
H -1.0926 0.0648 2.1613
C 0.0774 2.9638 1.6200
H 0.2816 -0.9494 1.8021
H 0.7367 3.4745 2.3159
C -0.2123 -2.1487 -1.2905

Structure: C/C(=N/O)[C@]12CCC[C@@H](O)C[C@H]1NCS2

54
C19H30N4O
C -2.6045 -2.7164 0.6520
H -2.1694 -0.1874 -1.5906
H 4.5860 3.0605 5.2468
C 2.3365 2.4336 2.2268
H -1.2079 -2.0564 -2.8298
H -3.2893 -3.5602 0.6341
H -1.8019 2.9967 0.1268
C -0.3665 -3.9456 -1.6405
C -2.6746 -1.9793 -0.6505
H -1.5054 -0.4925 1.0837
H 0.0380 1.1235 2.1621
H 1.8159 -2.9005 -2.7365
H 5.3438 3.8084 2.9761
N -3.6693 -2.2893 -1.3965
C 0.1812 -0.4819 -2.7575
C -0.6722 1.1715 0.0792
C 3.5614 3.0763 2.0264
H 0.0196 -0.8724 0.3261
C 1.6047 -2.6561 -1.6840
C -1.6309 -0.9596 -1.0373
C -1.9831 1.9373 0.3459
C 0.8354 0.6360 -1.9384
H 2.3802 1.9410 5.4419
H -1.9716 2.2278 2.3734
H 2.0686 -3.4269 -1.0693
H -3.4587 2.0355 1.7530
H 0.1383 -4.6835 -1.0170
C 1.4537 2.1735 1.0807
C 3.9775 2.9011 4.3692
H -0.2382 -4.2395 -2.6942
H -1.0325 1.6915 -1.9750
H -1.5873 -3.0654 0.8302
H 1.8027 2.5547 0.1286
H 2.0831 -1.7109 -1.4464
H 1.4733 1.1988 -2.6233
N -2.5057 1.7068 1.6903
C -0.6169 -1.5775 -2.0408
C 2.7403 2.2728 4.4759
H -1.4288 -3.9747 -1.4142
C 0.3022 1.5000 1.1787
H -4.4675 -1.8738 -3.0251
H -0.5219 -0.0045 -3.4460
H -2.7324 1.5842 -0.3665
C 4.3927 3.3130 3.1111
H -2.8784 -2.0616 1.4789
C -0.9243 -0.3452 0.1755
H 1.4956 0.2381 -1.1659
C -0.1736 1.5940 -1.3042
O -3.6672 -1.5517 -2.6059
H 3.8490 3.3803 1.0293
N 1.9316 2.0404 3.4454
N 0.1864 -2.6257 -1.3739
H 0.9334 -0.9567 -3.3883
H 0.2485 2.5979 -1.2301

Structure: C/C(=N/O)[C@H]1C[C@](/C=C/c2ccccn2)(CN)CCC[C@H]1N(C)C